# Acidities (computed, isolated molecules, 298.15 K, from a machine-learned potential, ±0.5 kcal/mol)

## C1COC2CSNC2C1

{"ion_formed": "C1COC2CS[N-]C2C1", "atom": "N", "deprotonation_enthalpy_kcal_per_mol": 374.8}

## C=C(C=CC1CO1)B(O)O

{"ion_formed": "C=C(C=CC1CO1)B([O-])O", "atom": "O", "deprotonation_enthalpy_kcal_per_mol": 350.7}

## NC(=O)C1CC(NO)OCO1

{"ion_formed": "[NH-]C(=O)C1CC(NO)OCO1", "atom": "N", "deprotonation_enthalpy_kcal_per_mol": 351.7}
{"ion_formed": "NC(=O)C1CC(N[O-])OCO1", "atom": "O", "deprotonation_enthalpy_kcal_per_mol": 366.8}
{"ion_formed": "NC(=O)[C-]1CC(NO)OCO1", "atom": "C", "deprotonation_enthalpy_kcal_per_mol": 369.4}

## Sc1ccccc1C1CC1

{"ion_formed": "[S-]c1ccccc1C1CC1", "atom": "S", "deprotonation_enthalpy_kcal_per_mol": 339.8}

## CN=C(CCC(C)=O)S(C)(=O)=O

{"ion_formed": "CN=C(C[CH-]C(C)=O)S(C)(=O)=O", "atom": "C", "deprotonation_enthalpy_kcal_per_mol": 353.0}
{"ion_formed": "[CH2-]C(=O)CCC(=NC)S(C)(=O)=O", "atom": "C", "deprotonation_enthalpy_kcal_per_mol": 356.4}
{"ion_formed": "[CH2-]S(=O)(=O)C(CCC(C)=O)=NC", "atom": "C", "deprotonation_enthalpy_kcal_per_mol": 358.3}